# Geometry, calculated (gas phase, Å, at the energy minimum)

## CC(C)COC(=O)CS(C)(=O)=O, C7H14O4S

26
CC(C)COC(=O)CS(C)(=O)=O
C 0.8694 -1.0860 0.4398
C 1.0965 0.0839 -1.5856
O 1.6004 -0.3175 1.0149
H -0.3201 -2.8951 0.4209
H 1.1021 -0.2470 -2.6225
H 0.2125 1.5694 -0.3555
H 0.8112 -2.7506 1.7996
C 0.1455 -2.2136 1.1287
H 1.8599 2.6745 -1.8499
C -0.4345 -0.7468 3.4398
O -1.9304 -2.7045 2.6047
H -1.8171 1.9343 -1.7541
H 2.1146 0.2738 -1.2517
H 0.8967 2.2224 -3.2608
C 0.2211 1.3111 -1.4168
S -1.2173 -1.5733 2.0948
O 0.5712 -1.0461 -0.8541
C -1.2055 1.0407 -1.8737
H 0.0745 -1.4816 4.0567
C 0.8489 2.4600 -2.1963
H 0.2574 -0.0077 3.0475
H -1.6632 0.2408 -1.2956
H 0.2543 3.3654 -2.0855
H -1.2204 0.7630 -2.9299
O -1.8872 -0.5953 1.2889
H -1.2407 -0.2740 3.9961

Rotational constants (GHz): 1.589, 0.453, 0.422

## CC(C)COC(=O)C[SiH3], C6H14O2Si

23
CC(C)COC(=O)C[SiH3]
H -1.3447 0.2504 -1.3056
H 0.7507 1.2813 -0.3762
C -0.8763 -1.1766 2.4396
O 1.1722 -0.0435 1.9166
C 0.8010 0.5770 -1.2097
H -0.7646 1.5733 -2.3199
H -1.2619 -2.1413 2.1132
H 2.0433 0.2889 -2.9591
H 1.7573 1.9778 -2.5511
H -3.3733 -0.4121 3.2623
H 2.0811 -0.7895 -0.1350
H -0.4864 -0.0982 -2.8079
C 1.9429 0.9912 -2.1289
C 0.2579 -0.7469 1.5654
H -1.8061 1.3799 2.8900
H -2.7793 0.2221 1.0171
C 1.1115 -0.7905 -0.6294
H 1.0972 -1.5509 -1.4093
Si -2.2824 0.0754 2.3981
H -0.5127 -1.2521 3.4628
C -0.5293 0.5759 -1.9500
O 0.1097 -1.2161 0.3121
H 2.8923 1.0244 -1.5950

Rotational constants (GHz): 2.280, 0.719, 0.629